Calculated electron affinities of radicals (isolated molecules, 298.15 K, machine-learned potential, ±2 kJ/mol):

radical: anion, electron affinity (kJ/mol)
N#C[CH]NC(=O)C(N)CS: N#C[CH-]NC(=O)C(N)CS, 155.6
N#CCNC(=O)[C](N)CS: N#CCNC(=O)[C-](N)CS, 176.6
[O]CCC=Cc1cccc(C(=O)O)c1: O=C(O)c1cccc(C=CCC[O-])c1, 228.7
N#CCNC(=O)C(N)C[S]: N#CCNC(=O)C(N)C[S-], 283.0
[O]C(=O)c1cccc(C=CCCO)c1: O=C([O-])c1cccc(C=CCCO)c1, 361.2
N#CC[N]C(=O)C(N)CS: N#CC[N-]C(=O)C(N)CS, 369.9